Calculated heats of reaction (isolated molecules, 298.15 K, from a machine-learned potential, ±4 kJ/mol)

reaction	type	reaction enthalpy (kJ/mol)	ΔG (kJ/mol)
CS(=O)(=O)CCc1cccc(C(N)=O)c1 + methane (C) = CCS(C)(=O)=O + Cc1cccc(C(N)=O)c1	exchange of groups with methane	15.3	-1.4
CS(=O)(=O)CCc1cccc(C(N)=O)c1 + nitric acid (O[N+](=O)[O-]) = CS(=O)(=O)CCc1cc(C(N)=O)cc([N+](=O)[O-])c1 + water (O)	nitration of the aromatic ring with nitric acid	-119.4	-113.9
CS(=O)(=O)CCc1cccc(C(N)=O)c1 + methane (C) = Cc1cccc(CCS(C)(=O)=O)c1 + formamide (NC=O)	exchange of groups with methane	34.3	20.2
CS(=O)(=O)CCc1cccc(C(N)=O)c1 + chlorine (ClCl) = CS(=O)(=O)CC(Cl)c1cccc(C(N)=O)c1 + hydrogen chloride (Cl)	chlorination of a saturated carbon	-116.6	-114.0
CS(=O)(=O)CCc1cccc(C2CC2)c1 + chlorine (ClCl) = CS(=O)(=O)CCc1cccc(C2CC2Cl)c1 + hydrogen chloride (Cl)	chlorination of a saturated carbon	-115.0	-111.1
CS(=O)(=O)CCc1cccc(C2CC2)c1 + hydrogen ([H][H]) = CC(C)c1cccc(CCS(C)(=O)=O)c1	opening of the three-membered ring with hydrogen	-152.6	-120.0
CS(=O)(=O)CCc1cccc(C2CC2)c1 + nitric acid (O[N+](=O)[O-]) = CS(=O)(=O)CCc1cc(C2CC2)cc([N+](=O)[O-])c1 + water (O)	nitration of the aromatic ring with nitric acid	-120.5	-115.2
CS(=O)(=O)CCc1cccc(C2CC2)c1 + chlorine (ClCl) = CS(=O)(=O)CC(Cl)c1cccc(C2CC2)c1 + hydrogen chloride (Cl)	chlorination of a saturated carbon	-113.5	-111.8
CS(=O)(=O)CCc1cccc(CO)c1 + methane (C) = CCS(C)(=O)=O + Cc1cccc(CO)c1	exchange of groups with methane	13.8	-2.3
CS(=O)(=O)CCc1cccc(CO)c1 + nitric acid (O[N+](=O)[O-]) = CS(=O)(=O)CCc1cccc(CO)c1[N+](=O)[O-] + water (O)	nitration of the aromatic ring with nitric acid	-119.4	-108.7
CS(=O)(=O)CCc1cccc(CO)c1 + nitric acid (O[N+](=O)[O-]) = CS(=O)(=O)CCc1cc(CO)ccc1[N+](=O)[O-] + water (O)	nitration of the aromatic ring with nitric acid	-121.5	-112.7
CS(=O)(=O)CCc1cccc(CO)c1 + chlorine (ClCl) = CS(=O)(=O)CCc1cccc(CO)c1Cl + hydrogen chloride (Cl)	chlorination of the aromatic ring	-128.2	-122.6